Tautomeric equilibria (calculated, gas phase, 298.15 K, ±0.4 kcal/mol)

tautomer A                   tautomer B                   ΔH (A to B) (kcal/mol)  ΔG (A to B) (kcal/mol)
NC(O)=C1CCC(N)C1             NC(=O)C1CCC(N)C1             -24.5                   -23.4
N=C(O)C1CCC(N)C1             NC(=O)C1CCC(N)C1             -13.3                   -13.4
Nc1ccc(C2CCC(C=C(O)O)C2)cc1  Nc1ccc(C2CCC(CC(=O)O)C2)cc1  -26.1                   -25.9
OC(O)=C1CCC(Br)C1            O=C(O)C1CCC(Br)C1            -24.3                   -23.9
OC(O)=C1CCC(C(F)(F)F)C1      O=C(O)C1CCC(C(F)(F)F)C1      -24.0                   -23.4
OC(O)=C1CCC(C2CC2)C1         O=C(O)C1CCC(C2CC2)C1         -24.2                   -23.6
OC(O)=C1CCC(Cc2ccccc2)C1     O=C(O)C1CCC(Cc2ccccc2)C1     -24.4                   -23.1
OC(O)=C1CCC(Cl)C1            O=C(O)C1CCC(Cl)C1            -24.2                   -23.8
OC(O)=C1CCC(F)C1             O=C(O)C1CCC(F)C1             -24.7                   -24.1
OC(O)=C1CCC(O)C1             O=C(O)C1CCC(O)C1             -25.7                   -24.4
OC(O)=C1CCC(S)C1             O=C(O)C1CCC(S)C1             -24.1                   -23.1
OC(O)=C1CCC([SiH3])C1        O=C(O)C1CCC([SiH3])C1        -24.3                   -23.7
OC(O)=C1CCCC1                O=C(O)C1CCCC1                -24.3                   -23.7